## Bond dissociation enthalpies of Nc1ccc(C2C=C2S)cc1, computed (gas phase, 298.15 K, some bonds left out, from a machine-learned potential, ±0.5 kcal/mol)

bond: radicals formed; bond dissociation enthalpy (kcal/mol)
C-S: Nc1ccc(C2[C]=C2)cc1 + [SH]; 84.0
N-H: [NH]c1ccc(C2C=C2S)cc1 + [H]; 89.3
C-H: Nc1ccc([C]2C=C2S)cc1 + [H]; 93.3
C-N: [NH2] + SC1=CC1c1cc[c]cc1; 103.9
C-C: Nc1cc[c]cc1 + SC1=C[CH]1; 105.1
C-H: Nc1ccc(C2[C]=C2S)cc1 + [H]; 105.9
C-H: Nc1c[c]c(C2C=C2S)cc1 + [H]; 112.6
C-H: Nc1[c]cc(C2C=C2S)cc1 + [H]; 112.9